**Computed proton affinities of C#Cc1cc(CN)ccn1 (isolated molecules, 298.15 K, ±2 kJ/mol)**

{"ion_formed": "C#Cc1cc(CN)cc[nH+]1", "atom": "N", "proton_affinity_kj_per_mol": 957}
{"ion_formed": "C#Cc1cc(C[NH3+])ccn1", "atom": "N", "proton_affinity_kj_per_mol": 892}